## Wagon cut from different solids and heated, 1.5 ps at each temperature, computed

| cut from | atoms | 300 K | 700 K | 1100 K | 1600 K | 2200 K |
| --- | --- | --- | --- | --- | --- | --- |
| gold | Au58 | loses its shape without heat | loses its shape without heat | loses its shape without heat | loses its shape without heat | loses its shape without heat |
| silicon | H70Si58 | holds its shape | holds its shape | bends but holds | bends but holds | bends but holds |
| gallium nitride | Ga18N18 | loses its shape without heat | loses its shape without heat | loses its shape without heat | loses its shape without heat | loses its shape without heat |
| zinc oxide | Zn17O17 | bends but holds | bends but holds | rearranges | loses a piece | loses its order and sheds a piece |
| germanium | Ge21H28 | holds its shape | holds its shape | holds its shape | holds its shape | loses a piece |
| copper | Cu62 | loses its shape without heat | loses its shape without heat | loses its shape without heat | loses its shape without heat | loses its shape without heat |
| calcium oxide | Ca30O30 | loses its shape without heat | loses its shape without heat | loses its shape without heat | loses its shape without heat | loses its shape without heat |
| silver chloride | Ag28Cl28 | loses its shape without heat | loses its shape without heat | loses its shape without heat | loses its shape without heat | loses its shape without heat |
| potassium bromide | K28Br28 | bends but holds | bends but holds | bends but holds | loses its order | loses its order |
| diamond | C24H28 | holds its shape | holds its shape | holds its shape | holds its shape | holds its shape |
| zinc sulfide | Zn19S19 | bends but holds | bends but holds | bends but holds | bends but holds | rearranges |
| lithium fluoride | Li29F29 | bends but holds | rearranges | rearranges | loses its order | loses its order |
| table salt | Na25Cl25 | bends but holds | bends but holds | rearranges | loses its order and draws into a ball | loses its order |
| copper chloride | Cu17Cl17 | loses its shape without heat | loses its shape without heat | loses its shape without heat | loses its shape without heat | loses its shape without heat |
| silver | Ag60 | loses its shape without heat | loses its shape without heat | loses its shape without heat | loses its shape without heat | loses its shape without heat |
| silicon carbide | C15H36Si13 | holds its shape | holds its shape | holds its shape | bends but holds | holds its shape |
| magnesium oxide | Mg29O29 | loses its shape without heat | loses its shape without heat | loses its shape without heat | loses its shape without heat | loses its shape without heat |